**Conformers (calculated, gas phase, atoms numbered as in the SMILES, hydrogens last, machine-learned potential, ±0.1 kcal/mol)**

CO[C@@H]1C[C@@H]2C[C@@]3(SC)CC[C@H]3[C@H](C)[C@H]2[C@H]1C#N:

{"conformer": "1", "shape": "C1-O2-C3-C4 -165°; C6-C7-S8-C9 -65°", "energy_above_the_lowest_kcal_per_mol": 0.00}
{"conformer": "2", "shape": "C1-O2-C3-C4 -165°; C6-C7-S8-C9 -65°", "energy_above_the_lowest_kcal_per_mol": 0.02}
{"conformer": "3", "shape": "C1-O2-C3-C4 -165°; C6-C7-S8-C9 62°", "energy_above_the_lowest_kcal_per_mol": 0.12}
{"conformer": "4", "shape": "C1-O2-C3-C4 -72°; C6-C7-S8-C9 61°", "energy_above_the_lowest_kcal_per_mol": 0.43}
{"conformer": "5", "shape": "C1-O2-C3-C4 -164°; C6-C7-S8-C9 175°", "energy_above_the_lowest_kcal_per_mol": 2.14}

CO[C@@H]1C[C@@H]2C[C@]3(SC)CC[C@H]3[C@H](C)[C@@H]2[C@@H]1C#N:

{"conformer": "1", "shape": "C1-O2-C3-C4 -176°; C6-C7-S8-C9 -71°", "energy_above_the_lowest_kcal_per_mol": 0.00}
{"conformer": "2", "shape": "C1-O2-C3-C4 -67°; C6-C7-S8-C9 -70°", "energy_above_the_lowest_kcal_per_mol": 0.81}
{"conformer": "3", "shape": "C1-O2-C3-C4 -152°; C6-C7-S8-C9 -70°; C4 on C5 equatorial; S8 on C7 axial; C10 on C7 equatorial; C11 on C12 equatorial; C14 on C13 equatorial; C16 on C15 axial", "energy_above_the_lowest_kcal_per_mol": 2.36}
{"conformer": "4", "shape": "C1-O2-C3-C4 -176°; C6-C7-S8-C9 179°", "energy_above_the_lowest_kcal_per_mol": 3.13}

N[C@@H]1CCC[C@@H]1S[C@@H]1C[C@@H]2CC[C@@H]2CCO1:

{"conformer": "1", "shape": "H17-N1-C2-C3 163°; C5-C6-S7-C8 165°; C6-S7-C8-C9 -173°", "energy_above_the_lowest_kcal_per_mol": 0.00}
{"conformer": "2", "shape": "H17-N1-C2-C3 179°; C5-C6-S7-C8 135°; C6-S7-C8-C9 -180°", "energy_above_the_lowest_kcal_per_mol": 0.69}
{"conformer": "3", "shape": "H17-N1-C2-C3 172°; C5-C6-S7-C8 57°; C6-S7-C8-C9 -178°", "energy_above_the_lowest_kcal_per_mol": 0.75}
{"conformer": "4", "shape": "H17-N1-C2-C3 58°; C5-C6-S7-C8 168°; C6-S7-C8-C9 -143°; hydrogen bond N1-H···O16 2.08 Å", "energy_above_the_lowest_kcal_per_mol": 1.36}
{"conformer": "5", "shape": "H17-N1-C2-C3 66°; C5-C6-S7-C8 83°; C6-S7-C8-C9 -176°", "energy_above_the_lowest_kcal_per_mol": 1.92}

N[C@@H]1CCC[C@@H]1S[C@@H]1C[C@@H]2CC[C@H]2CCO1:

{"conformer": "1", "shape": "H17-N1-C2-C3 175°; C5-C6-S7-C8 176°; C6-S7-C8-C9 -161°", "energy_above_the_lowest_kcal_per_mol": 0.00}
{"conformer": "2", "shape": "H17-N1-C2-C3 66°; C5-C6-S7-C8 84°; C6-S7-C8-C9 -169°", "energy_above_the_lowest_kcal_per_mol": 0.96}
{"conformer": "3", "shape": "H17-N1-C2-C3 -71°; C5-C6-S7-C8 55°; C6-S7-C8-C9 -179°", "energy_above_the_lowest_kcal_per_mol": 1.70}
{"conformer": "4", "shape": "H17-N1-C2-C3 -178°; C5-C6-S7-C8 -36°; C6-S7-C8-C9 -153°", "energy_above_the_lowest_kcal_per_mol": 1.76}

N[C@@H]1CCC[C@@H]1S[C@@H]1C[C@H]2CC[C@@H]2CCO1:

{"conformer": "1", "shape": "H17-N1-C2-C3 -70°; C5-C6-S7-C8 61°; C6-S7-C8-C9 -176°", "energy_above_the_lowest_kcal_per_mol": 0.00}
{"conformer": "2", "shape": "H17-N1-C2-C3 66°; C5-C6-S7-C8 135°; C6-S7-C8-C9 -175°", "energy_above_the_lowest_kcal_per_mol": 0.11}
{"conformer": "3", "shape": "H17-N1-C2-C3 161°; C5-C6-S7-C8 157°; C6-S7-C8-C9 -169°", "energy_above_the_lowest_kcal_per_mol": 0.59}
{"conformer": "4", "shape": "H17-N1-C2-C3 -67°; C5-C6-S7-C8 -45°; C6-S7-C8-C9 -151°", "energy_above_the_lowest_kcal_per_mol": 0.92}
{"conformer": "5", "shape": "H17-N1-C2-C3 -52°; C5-C6-S7-C8 82°; C6-S7-C8-C9 -170°", "energy_above_the_lowest_kcal_per_mol": 1.03}

N[C@@H]1CCC[C@@H]1S[C@H]1C[C@@H]2CC[C@H]2CCO1:

{"conformer": "1", "shape": "H17-N1-C2-C3 166°; C5-C6-S7-C8 169°; C6-S7-C8-C9 173°", "energy_above_the_lowest_kcal_per_mol": 0.00}
{"conformer": "2", "shape": "H17-N1-C2-C3 61°; C5-C6-S7-C8 -178°; C6-S7-C8-C9 -57°", "energy_above_the_lowest_kcal_per_mol": 1.29}
{"conformer": "3", "shape": "H17-N1-C2-C3 -176°; C5-C6-S7-C8 147°; C6-S7-C8-C9 178°", "energy_above_the_lowest_kcal_per_mol": 2.16}
{"conformer": "4", "shape": "H17-N1-C2-C3 -63°; C5-C6-S7-C8 90°; C6-S7-C8-C9 171°", "energy_above_the_lowest_kcal_per_mol": 2.45}
{"conformer": "5", "shape": "H17-N1-C2-C3 -65°; C5-C6-S7-C8 177°; C6-S7-C8-C9 -170°", "energy_above_the_lowest_kcal_per_mol": 3.01}